Effects of one substituent, calculated (gas phase, 298.15 K, ±0.02 eV)

Deprotonation enthalpy

substituent	molecule	product	deprotonation enthalpy (eV)
nitro	Cc1cccc(CC[N+](=O)[O-])c1	Cc1cccc(C[CH-][N+](=O)[O-])c1	15.273
formyl	Cc1cccc(CCC=O)c1	Cc1cccc(C[CH-]C=O)c1	15.555
acetyl	CC(=O)CCc1cccc(C)c1	CC(=O)[CH-]Cc1cccc(C)c1	15.667
carboxy	Cc1cccc(CCC(=O)O)c1	Cc1cccc(C[CH-]C(=O)O)c1	15.791
methylsulfonyl	Cc1cccc(CCS(C)(=O)=O)c1	Cc1cccc(C[CH-]S(C)(=O)=O)c1	15.868
methoxycarbonyl	COC(=O)CCc1cccc(C)c1	COC(=O)[CH-]Cc1cccc(C)c1	15.924
carbamoyl	Cc1cccc(CCC(N)=O)c1	Cc1cccc(C[CH-]C(N)=O)c1	16.049
cyano	Cc1cccc(CCC#N)c1	Cc1cccc(C[CH-]C#N)c1	16.073

substituent	molecule	product	deprotonation enthalpy (eV)
carboxy	CCc1cccc(S(=O)(=O)NCC(=O)O)c1	CCc1cccc(S(=O)(=O)[N-]CC(=O)O)c1	14.235
methylsulfonyl	CCc1cccc(S(=O)(=O)NCS(C)(=O)=O)c1	CCc1cccc(S(=O)(=O)[N-]CS(C)(=O)=O)c1	14.241
nitro	CCc1cccc(S(=O)(=O)NC[N+](=O)[O-])c1	CCc1cccc(S(=O)(=O)[N-]C[N+](=O)[O-])c1	14.315
cyano	CCc1cccc(S(=O)(=O)NCC#N)c1	CCc1cccc(S(=O)(=O)[N-]CC#N)c1	14.379
carbamoyl	CCc1cccc(S(=O)(=O)NCC(N)=O)c1	CCc1cccc(S(=O)(=O)[N-]CC(N)=O)c1	14.410
trifluoromethyl	CCc1cccc(S(=O)(=O)NCC(F)(F)F)c1	CCc1cccc(S(=O)(=O)[N-]CC(F)(F)F)c1	14.460
fluoro	CCc1cccc(S(=O)(=O)NCF)c1	CCc1cccc(S(=O)(=O)[N-]CF)c1	14.578
mercapto	CCc1cccc(S(=O)(=O)NCS)c1	CCc1cccc(S(=O)(=O)[N-]CS)c1	14.587
formyl	CCc1cccc(S(=O)(=O)NCC=O)c1	CCc1cccc(S(=O)(=O)[N-]CC=O)c1	14.609
hydroxymethyl	CCc1cccc(S(=O)(=O)NCCO)c1	CCc1cccc(S(=O)(=O)[N-]CCO)c1	14.632
acetyl	CCc1cccc(S(=O)(=O)NCC(C)=O)c1	CCc1cccc(S(=O)(=O)[N-]CC(C)=O)c1	14.669
acetoxy	CCc1cccc(S(=O)(=O)NCOC(C)=O)c1	CCc1cccc(S(=O)(=O)[N-]COC(C)=O)c1	14.678
methylthio	CCc1cccc(S(=O)(=O)NCSC)c1	CCc1cccc(S(=O)(=O)[N-]CSC)c1	14.678
hydroxy	CCc1cccc(S(=O)(=O)NCO)c1	CCc1cccc(S(=O)(=O)[N-]CO)c1	14.692
ethynyl	C#CCNS(=O)(=O)c1cccc(CC)c1	C#CC[N-]S(=O)(=O)c1cccc(CC)c1	14.742
methoxy	CCc1cccc(S(=O)(=O)NCOC)c1	CCc1cccc(S(=O)(=O)[N-]COC)c1	14.747
acetamido	CCc1cccc(S(=O)(=O)NCNC(C)=O)c1	CCc1cccc(S(=O)(=O)[N-]CNC(C)=O)c1	14.772
methoxycarbonyl	CCc1cccc(S(=O)(=O)NCC(=O)OC)c1	CCc1cccc(S(=O)(=O)[N-]CC(=O)OC)c1	14.795
amino	CCc1cccc(S(=O)(=O)NCN)c1	CCc1cccc(S(=O)(=O)[N-]CN)c1	14.798
dimethylamino	CCc1cccc(S(=O)(=O)NCN(C)C)c1	CCc1cccc(S(=O)(=O)[N-]CN(C)C)c1	14.804
aminomethyl	CCc1cccc(S(=O)(=O)NCCN)c1	CCc1cccc(S(=O)(=O)[N-]CCN)c1	14.812
tert-butyl	CCc1cccc(S(=O)(=O)NCC(C)(C)C)c1	CCc1cccc(S(=O)(=O)[N-]CC(C)(C)C)c1	14.824
vinyl	C=CCNS(=O)(=O)c1cccc(CC)c1	C=CC[N-]S(=O)(=O)c1cccc(CC)c1	14.836
isopropyl	CCc1cccc(S(=O)(=O)NCC(C)C)c1	CCc1cccc(S(=O)(=O)[N-]CC(C)C)c1	14.863
cyclopropyl	CCc1cccc(S(=O)(=O)NCC2CC2)c1	CCc1cccc(S(=O)(=O)[N-]CC2CC2)c1	14.884
ethyl	CCCNS(=O)(=O)c1cccc(CC)c1	CCC[N-]S(=O)(=O)c1cccc(CC)c1	14.896
methyl	CCNS(=O)(=O)c1cccc(CC)c1	CC[N-]S(=O)(=O)c1cccc(CC)c1	14.924
H	CCc1cccc(S(=O)(=O)NC)c1	CCc1cccc(S(=O)(=O)[N-]C)c1	14.954

Hydrogenation of the C#C bond to C=C with [H][H]

substituent	molecule	product	reaction enthalpy (eV)
nitro	NCC#CC[N+](=O)[O-]	NCC=CC[N+](=O)[O-]	-1.898
cyano	N#CCC#CCN	N#CCC=CCN	-1.882
carboxy	NCC#CCC(=O)O	NCC=CCC(=O)O	-1.845
chloro	NCC#CCCl	NCC=CCCl	-1.844
fluoro	NCC#CCF	NCC=CCF	-1.841
bromo	NCC#CCBr	NCC=CCBr	-1.835
methylsulfonyl	CS(=O)(=O)CC#CCN	CS(=O)(=O)CC=CCN	-1.827
acetoxy	CC(=O)OCC#CCN	CC(=O)OCC=CCN	-1.827
mercapto	NCC#CCS	NCC=CCS	-1.812
trifluoromethyl	NCC#CCC(F)(F)F	NCC=CCC(F)(F)F	-1.802
methylthio	CSCC#CCN	CSCC=CCN	-1.798
acetamido	CC(=O)NCC#CCN	CC(=O)NCC=CCN	-1.798
hydroxy	NCC#CCO	NCC=CCO	-1.797
methoxycarbonyl	COC(=O)CC#CCN	COC(=O)CC=CCN	-1.791
methoxy	COCC#CCN	COCC=CCN	-1.778
phenyl	NCC#CCc1ccccc1	NCC=CCc1ccccc1	-1.764
carbamoyl	NCC#CCC(N)=O	NCC=CCC(N)=O	-1.761
formyl	NCC#CCC=O	NCC=CCC=O	-1.757
acetyl	CC(=O)CC#CCN	CC(=O)CC=CCN	-1.748
dimethylamino	CN(C)CC#CCN	CN(C)CC=CCN	-1.746
amino	NCC#CCN	NCC=CCN	-1.743
hydroxymethyl	NCC#CCCO	NCC=CCCO	-1.724
benzyl	NCC#CCCc1ccccc1	NCC=CCCc1ccccc1	-1.719
vinyl	C=CCC#CCN	C=CCC=CCN	-1.714
cyclopropyl	NCC#CCC1CC1	NCC=CCC1CC1	-1.709
methyl	CCC#CCN	CCC=CCN	-1.704
aminomethyl	NCC#CCCN	NCC=CCCN	-1.696
ethyl	CCCC#CCN	CCCC=CCN	-1.695
H	CC#CCN	CC=CCN	-1.695
isopropyl	CC(C)CC#CCN	CC(C)CC=CCN	-1.690
tert-butyl	CC(C)(C)CC#CCN	CC(C)(C)CC=CCN	-1.661